**Conformers (computed, gas phase, atoms numbered as in the SMILES, hydrogens last, ±0.1 kcal/mol)**

CC#CCN(C)/C=C/C1CCC1:

conformer,shape,relative energy (kcal/mol)
1,C3-C4-N5-C6 65°; C4-N5-C7-C8 145°; C7-C8-C9-C10 -127°,0.00
2,C3-C4-N5-C6 66°; C4-N5-C7-C8 144°; C7-C8-C9-C10 -127°,0.01
3,C3-C4-N5-C6 67°; C4-N5-C7-C8 -7°; C7-C8-C9-C10 -132°,0.45
4,C3-C4-N5-C6 65°; C4-N5-C7-C8 144°; C7-C8-C9-C10 120°,0.63
5,C3-C4-N5-C6 65°; C4-N5-C7-C8 144°; C7-C8-C9-C10 120°,0.65

CC#CCN(C)/C=C\C1CCC1:

conformer,shape,relative energy (kcal/mol)
1,C3-C4-N5-C6 66°; C4-N5-C7-C8 -8°; C7-C8-C9-C10 159°,0.00
2,C3-C4-N5-C6 -61°; C4-N5-C7-C8 67°; C7-C8-C9-C10 144°,0.23
3,C3-C4-N5-C6 62°; C4-N5-C7-C8 -68°; C7-C8-C9-C10 -144°,0.24
4,C3-C4-N5-C6 63°; C4-N5-C7-C8 -66°; C7-C8-C9-C10 110°,0.24
5,C3-C4-N5-C6 66°; C4-N5-C7-C8 149°; C7-C8-C9-C10 98°,0.54

C=C[C@@H]1CCC[C@@H]2CCCC[C@H]2C1:

conformer,shape,relative energy (kcal/mol)
1,C1-C2-C3-C4 -118°; C6 on C7 equatorial; C13 on C12 equatorial,0.00
2,C1-C2-C3-C4 7°; C6 on C7 equatorial; C13 on C12 equatorial,0.37
3,C1-C2-C3-C4 -4°; C6 on C7 equatorial; C13 on C12 equatorial,0.54
4,C1-C2-C3-C4 -123°; C6 on C7 equatorial; C13 on C12 equatorial,1.25
5,C1-C2-C3-C4 -119°; C6 on C7 equatorial; C13 on C12 equatorial,2.56

C=C[C@@H]1CCC[C@H]2CCCC[C@@H]2C1:

conformer,shape,relative energy (kcal/mol)
1,C1-C2-C3-C4 -120°; C6 on C7 equatorial; C13 on C12 equatorial,0.00
2,C1-C2-C3-C4 126°; C6 on C7 equatorial; C13 on C12 equatorial,0.25
3,C1-C2-C3-C4 12°; C6 on C7 equatorial; C13 on C12 equatorial,0.81
4,C1-C2-C3-C4 -118°,4.32
5,C1-C2-C3-C4 -119°,4.59

C=C[C@@H]1CCC[C@H]2CCCC[C@H]2C1:

conformer,shape,relative energy (kcal/mol)
1,C1-C2-C3-C4 -115°,0.00
2,C1-C2-C3-C4 -118°,0.08
3,C1-C2-C3-C4 4°,0.43
4,C1-C2-C3-C4 7°,0.47
5,C1-C2-C3-C4 164°,0.50

CCO/C(=C\C(C)C)c1nsnc1B(O)O:

conformer,shape,relative energy (kcal/mol)
1,C1-C2-O3-C4 -179°; C2-O3-C4-C5 106°; C4-C5-C6-C7 122°; O3-C4-C9-N10 153°; N12-C13-B14-O15 179°; hydrogen bond O16-H···N12 2.25 Å,0.00
2,C1-C2-O3-C4 -72°; C2-O3-C4-C5 117°; C4-C5-C6-C7 115°; O3-C4-C9-N10 147°; N12-C13-B14-O15 -179°; hydrogen bond O16-H···N12 2.27 Å,0.14
3,C1-C2-O3-C4 173°; C2-O3-C4-C5 -142°; C4-C5-C6-C7 126°; O3-C4-C9-N10 45°; N12-C13-B14-O15 -174°,3.59
4,C1-C2-O3-C4 180°; C2-O3-C4-C5 130°; C4-C5-C6-C7 108°; O3-C4-C9-N10 140°; N12-C13-B14-O15 -4°; hydrogen bond O15-H···N12 2.25 Å,4.76
5,C1-C2-O3-C4 171°; C2-O3-C4-C5 -139°; C4-C5-C6-C7 135°; O3-C4-C9-N10 38°; N12-C13-B14-O15 69°,10.30